Conformers of N#CCCC(=O)/C=C(\O)[SiH3] (calculated, gas phase, atoms numbered as in the SMILES, hydrogens last, machine-learned potential, ±0.4 kJ/mol)

conformer: shape | ΔE (kJ/mol)
1: C2-C3-C4-C5 180°; C3-C4-C5-O6 0°; C4-C5-C7-C8 -180°; C7-C8-O9-H16 0°; hydrogen bond O9-H···O6 1.70 Å | 0.00
2: C2-C3-C4-C5 -70°; C3-C4-C5-O6 -18°; C4-C5-C7-C8 178°; C7-C8-O9-H16 0°; hydrogen bond O9-H···O6 1.70 Å | 3.01

19
N#CCCC(=O)/C=C(\O)[SiH3] conformer 1, 0.00 kJ/mol
N -0.6932 2.5563 4.4124
C -0.3533 1.6805 3.7389
C 0.0632 0.5941 2.8539
C -0.2742 0.9144 1.4027
C 0.1539 -0.1923 0.4688
O 0.7070 -1.2025 0.9148
C -0.1083 -0.0193 -0.9455
C 0.2445 -0.9712 -1.8535
O 0.8473 -2.1098 -1.5013
Si -0.0708 -0.8021 -3.7035
H 1.1335 0.4332 2.9679
H -0.4278 -0.3261 3.1645
H -1.3467 1.0758 1.2795
H 0.2102 1.8404 1.0871
H -0.5937 0.8828 -1.2863
H 0.9585 -2.0826 -0.5219
H 1.2166 -0.8708 -4.4135
H -0.7205 0.5009 -3.9247
H -0.9463 -1.9017 -4.1405

19
N#CCCC(=O)/C=C(\O)[SiH3] conformer 2, 3.01 kJ/mol
N 1.6219 2.5081 2.7747
C 1.4745 1.3616 2.7647
C 1.3172 -0.0922 2.7115
C 1.2502 -0.5927 1.2728
C -0.0401 -0.2015 0.5846
O -1.0140 0.1480 1.2579
C -0.0934 -0.2844 -0.8595
C -1.2309 0.0225 -1.5442
O -2.3515 0.4123 -0.9333
Si -1.3594 -0.0579 -3.4220
H 0.4039 -0.3579 3.2398
H 2.1596 -0.5457 3.2305
H 2.0980 -0.2336 0.6900
H 1.2998 -1.6841 1.2646
H 0.7868 -0.5875 -1.4059
H -2.1593 0.4246 0.0347
H -2.4226 -1.0084 -3.7869
H -1.6840 1.2820 -3.9373
H -0.0566 -0.5133 -3.9367